Computed bonds broken and formed (gas phase, 298.15 K, bond dissociation enthalpies in kcal/mol, machine-learned potential, ±0.6 kcal/mol):

CSCNC(=O)C(N)NC(C)=O + Cl → CCl + CC(=O)NC(N)C(=O)NCS: ΔH 5.3 kcal/mol
  broken: C-S in CSCNC(=O)C(N)NC(C)=O 74.2, Cl-H in Cl 103.0
  formed: C-Cl in CCl 83.6, S-H in CC(=O)NC(N)C(=O)NCS 88.3